Computed electron affinities of radicals (gas phase, 298.15 K, ±1.9 kJ/mol)

radical: anion, electron affinity (kJ/mol)
- CN(C)C1C=C1[NH]: CN(C)C1C=C1[NH-], 170
- N#C[CH]OC=CCCl: N#C[CH-]OC=CCCl, 177
- [CH2]C(=O)n1ccnn1: [CH2-]C(=O)n1ccnn1, 254